Computed isomers (isolated molecules, 298.15 K):

C10H19NOS (±1 kJ/mol)

| isomer | relative enthalpy (kJ/mol) |
| --- | --- |
| OCC[C@H]1C[C@H]1CN[C@@H]1CCCS1 | 12.4 |
| OCC[C@H]1C[C@H]1CN[C@H]1CCCS1 | 11.3 |
| OCC[C@H]1C[C@@H]1CN[C@H]1CCCS1 | 1.2 |
| OCC[C@H]1C[C@@H]1CN[C@@H]1CCCS1 | 0.0 |

C10H17N3OS2 (±3 kJ/mol)

| isomer | relative enthalpy (kJ/mol) |
| --- | --- |
| C#C[C@H]1S[C@H](NC)C[C@@H](N(C)C/C=N/O)S1 | 83.6 |
| NN[C@H]1CN(C#C[C@H]2COC[C@H](S)C2)CS1 | 0.0 |

C9H18O2 (±0.9 kJ/mol)

| isomer | relative enthalpy (kJ/mol) |
| --- | --- |
| CC(C)[C@H]1CCC[C@H](CO)O1 | 12.4 |
| CC(C)[C@H]1CCC[C@@H](CO)O1 | 0.0 |

C9H16O3 (±2 kJ/mol)

| isomer | relative enthalpy (kJ/mol) |
| --- | --- |
| COC(=O)[C@@H]1CC[C@H](OC)CC1 | 75.6 |
| CO[C@@H]1CC[C@H](OC(C)=O)CC1 | 52.5 |
| COC(=O)[C@@H]1CC[C@@H](CO)CC1 | 41.2 |
| CC(=O)O[C@@H]1CC[C@@H](CO)CC1 | 19.0 |
| O=C(O)[C@@H]1CC[C@@H](CCO)CC1 | 0.0 |

C3H5FOS (±1.2 kJ/mol)

| isomer | relative enthalpy (kJ/mol) |
| --- | --- |
| CS[C@H]1O[C@@H]1F | 121.7 |
| O=CCSCF | 54.3 |
| CC(=S)OCF | 38.8 |
| F[C@H]1OCCS1 | 22.4 |
| CSC(=O)CF | 5.6 |
| CC(=O)SCF | 0.0 |

C6H11NO3S (±2 kJ/mol)

| isomer | relative enthalpy (kJ/mol) |
| --- | --- |
| O=[N+]([O-])COC1CCSCC1 | 381.5 |
| C[S@](=O)/C=N\C(=O)CCCO | 235.7 |
| CC(=O)C/C=N/CS(C)(=O)=O | 190.8 |
| C[S@](=O)N(C(=O)O)C1CCC1 | 185.2 |
| CC(=O)CNC(=O)C[S@](C)=O | 118.6 |
| CS(=O)(=O)C/C=C\CC(N)=O | 112.9 |
| CSCOC(=O)CNC(C)=O | 52.5 |
| CSCNC(=O)CCC(=O)O | 0.0 |